Proton affinities (calculated, isolated molecules, 298.15 K, ±0.6 kcal/mol):

**C=CC[Si](C)(C)c1cc(S(N)(=O)=O)cs1**

| ion formed | atom | proton affinity (kcal/mol) |
| --- | --- | --- |
| C=CC[Si](C)(C)c1cc(S(N)(=O)=[OH+])cs1 | O | 199.4 |

**CN(C)c1nc(C(F)(F)F)co1**

| ion formed | atom | proton affinity (kcal/mol) |
| --- | --- | --- |
| CN(C)c1[nH+]c(C(F)(F)F)co1 | N | 217.7 |
| C[NH+](C)c1nc(C(F)(F)F)co1 | N | 201.2 |